Dissociation curves (calculated, gas phase, molecules kept rigid in the shapes that they have in contact, zero with the same shapes far apart, ±0.4 kJ/mol)

NC(=O)CCCl and CF (fluoromethane), O···C

distance (Å)  energy (kJ/mol)
2.87          -7
3.07          -15
3.27          -17
3.47          -16
3.67          -14
3.97          -11
4.27          -8
4.77          -5
5.27          -4
6.27          -2
7.27          -1
9.27          -1

P/C=C/[C@@H]1CO1 and CN(C)C (trimethylamine), P···N

distance (Å)  energy (kJ/mol)
2.78          -11
2.98          -18
3.18          -20
3.38          -19
3.58          -17
3.88          -13
4.18          -10
4.68          -6
5.18          -3
6.18          -1
7.18          0
9.18          0

C[N+](C)(C)C (tetramethylammonium) and OC=O, C···O

distance (Å)  energy (kJ/mol)
2.92          -38
3.12          -46
3.32          -48
3.52          -47
3.72          -44
4.02          -39
4.32          -33
4.82          -26
5.32          -21
6.32          -14
7.32          -10
9.32          -6

C=C(O)CBr and Oc1ccccc1 (phenol), H···O

distance (Å)  energy (kJ/mol)
1.48          -11
1.68          -29
1.88          -33
2.08          -31
2.28          -27
2.58          -21
2.88          -15
3.38          -9
3.88          -6
4.88          -2
5.88          -1
7.88          0

C[S@@](=O)C[P@@H]Br and Fc1ccccc1 (fluorobenzene), P···C

distance (Å)  energy (kJ/mol)
2.99          -13
3.19          -24
3.39          -26
3.59          -25
3.79          -22
4.09          -17
4.39          -13
4.89          -8
5.39          -4
6.39          -2
7.39          -1
9.39          0

C[C@@H](Cl)C#N and CC(N)=O (acetamide), N···H

distance (Å)  energy (kJ/mol)
1.77          -11
1.97          -21
2.17          -23
2.37          -22
2.57          -19
2.87          -16
3.17          -12
3.67          -9
4.17          -6
5.17          -3
6.17          -2
8.17          -1